Distorted molecules, calculated positions (bohr) and forces (hartree/bohr, ±0.00018). Atoms in the order of the SMILES, hydrogens last

N#C[C@@H]1C(=O)OC[C@@H]1O

Energy above the relaxed shape: 0.0541 hartree

atom x y z Fx Fy Fz
N1 -3.071 5.050 0.605 0.0064 -0.0122 -0.0017
C2 -2.470 2.960 0.294 -0.0085 -0.0018 0.0051
C3 -1.586 0.405 -0.260 0.0167 -0.0103 -0.0520
C4 -1.703 -1.603 1.746 -0.0568 0.0276 0.0758
O5 -3.440 -1.448 3.423 0.0812 -0.0315 -0.0647
O6 0.371 -3.163 1.587 -0.0475 0.0146 0.0150
C7 1.926 -2.395 -0.499 -0.0065 0.0941 0.0905
C8 1.396 0.454 -0.984 -0.0837 -0.0591 -0.0683
O9 2.623 1.992 0.464 0.0719 -0.0028 0.0488
H10 -2.663 -0.390 -1.976 0.0138 0.0144 0.0234
H11 1.535 -3.507 -1.882 -0.0198 -0.0658 -0.0956
H12 3.707 -2.540 0.240 0.0506 -0.0096 0.0082
H13 1.566 0.744 -3.091 0.0016 0.0050 0.0183
H14 2.023 3.626 0.570 -0.0193 0.0375 -0.0029

CS(=O)(=O)/C(=C/C#N)C1CC1

Energy above the relaxed shape: 0.2711 hartree

atom x y z Fx Fy Fz
C1 3.815 -2.340 0.706 -0.0221 -0.0610 0.1953
S2 2.975 0.430 2.295 0.0128 0.0145 -0.0941
O3 2.204 -0.029 4.701 -0.0485 -0.0299 0.0918
O4 4.808 2.261 1.932 0.0748 0.0450 -0.0067
C5 0.663 1.706 0.324 -0.1240 -0.2434 0.1408
C6 0.557 3.448 -1.090 -0.0139 0.2342 -0.1383
C7 -1.816 4.936 -2.389 -0.0353 0.0025 -0.0875
N8 -3.277 5.788 -4.059 0.0921 -0.0506 0.1125
C9 -2.144 -0.296 0.743 0.1122 0.0880 -0.3890
C10 -2.207 -2.543 -1.076 -0.0639 0.0111 0.0532
C11 -4.299 -0.393 -1.149 0.0773 -0.0049 0.0124
H12 2.427 -3.748 1.200 -0.0121 -0.0038 -0.0302
H13 5.449 -3.278 1.982 -0.0290 0.0300 -0.0181
H14 4.741 -1.879 -0.720 0.0604 0.0280 -0.1480
H15 2.293 4.621 -1.134 -0.0117 -0.0011 -0.0122
H16 -2.345 -0.541 2.283 -0.0526 -0.0571 0.3582
H17 -3.225 -4.048 0.013 0.0300 -0.0049 -0.0230
H18 -0.776 -2.771 -2.531 -0.0123 -0.0022 0.0015
H19 -4.071 0.765 -2.707 -0.0004 0.0248 -0.0263
H20 -6.036 -0.266 -0.251 -0.0339 -0.0190 0.0077

Nc1ccc([C@@H]2CCC=C2OC(F)(F)F)cc1

Energy above the relaxed shape: 0.0183 hartree

atom x y z Fx Fy Fz
N1 -7.775 3.785 2.299 0.0350 -0.0283 0.0168
C2 -5.534 2.599 1.270 -0.0391 0.0167 0.0255
C3 -3.731 1.512 2.838 -0.0102 0.0080 -0.0038
C4 -1.708 0.283 1.729 -0.0012 -0.0004 0.0663
C5 -1.421 0.083 -0.766 0.0150 -0.0129 -0.0568
C6 0.865 -1.339 -1.843 -0.0247 0.0095 -0.0093
C7 0.815 -4.198 -1.442 -0.0381 -0.0204 -0.0200
C8 3.531 -5.082 -1.113 -0.0073 0.0013 0.0597
C9 4.794 -2.695 -0.147 0.0046 -0.0114 -0.0104
C10 3.303 -0.752 -0.696 0.0381 0.0358 0.0246
O11 3.870 1.844 -0.292 -0.0204 -0.0185 -0.0133
C12 6.059 2.577 0.765 -0.0220 -0.0097 -0.0030
F13 6.007 5.042 0.823 0.0040 0.0168 0.0034
F14 6.245 1.718 3.116 0.0099 -0.0025 0.0044
F15 8.042 1.863 -0.559 0.0132 -0.0060 -0.0003
C16 -3.264 1.121 -2.359 0.0034 0.0057 0.0088
C17 -5.336 2.382 -1.297 0.0143 -0.0066 -0.0392
H18 -8.548 5.052 1.182 -0.0068 0.0161 -0.0129
H19 -7.469 4.460 4.069 -0.0033 0.0001 -0.0078
H20 -3.956 1.683 4.866 0.0034 -0.0023 -0.0010
H21 -0.365 -0.531 3.050 0.0041 -0.0010 -0.0054
H22 0.923 -0.887 -3.847 0.0025 0.0009 -0.0055
H23 -0.420 -4.537 0.210 0.0138 -0.0022 -0.0023
H24 -0.203 -5.196 -3.033 0.0123 0.0112 0.0144
H25 4.401 -5.722 -2.773 0.0106 -0.0107 -0.0252
H26 3.655 -6.585 0.385 -0.0004 0.0093 -0.0183
H27 6.720 -2.675 0.567 -0.0071 0.0037 -0.0006
H28 -2.981 1.061 -4.390 -0.0038 -0.0012 0.0022
H29 -6.697 3.207 -2.609 0.0003 -0.0011 0.0089

CC(=O)C[SiH2]CC(=O)O

Energy above the relaxed shape: 0.0096 hartree

atom x y z Fx Fy Fz
C1 4.418 1.283 2.057 -0.0011 0.0002 -0.0032
C2 2.589 -0.841 1.620 0.0006 -0.0097 0.0157
O3 1.587 -1.969 3.351 -0.0009 0.0025 0.0120
C4 1.972 -1.700 -0.961 0.0139 0.0657 -0.0528
Si5 -1.326 -2.698 -1.410 -0.0107 -0.0085 0.0037
C6 -3.515 -0.466 0.306 0.0000 0.0005 -0.0005
C7 -3.095 2.177 -0.554 0.0001 0.0000 0.0000
O8 -1.219 3.412 -0.133 -0.0001 -0.0001 0.0002
O9 -5.012 3.080 -1.967 -0.0001 0.0004 -0.0002
H10 4.805 1.483 4.062 -0.0005 -0.0007 -0.0003
H11 3.575 3.014 1.326 0.0002 0.0003 0.0000
H12 6.164 0.945 1.017 -0.0001 0.0001 0.0000
H13 2.391 0.036 -2.355 -0.0110 -0.0351 0.0264
H14 3.296 -3.071 -1.623 0.0099 -0.0152 -0.0006
H15 -2.005 -2.738 -4.119 0.0019 0.0008 0.0000
H16 -1.663 -5.249 -0.358 -0.0028 -0.0009 -0.0004
H17 -3.004 -0.594 2.295 0.0001 -0.0002 0.0002
H18 -5.475 -1.029 0.044 0.0007 0.0001 -0.0001
H19 -4.519 4.763 -2.474 -0.0001 -0.0003 0.0000

N#Cc1ccc(C(=O)CC(=O)CCl)cc1

Energy above the relaxed shape: 0.0206 hartree

atom x y z Fx Fy Fz
N1 5.267 -1.777 -9.640 0.0000 0.0000 -0.0001
C2 4.278 -1.277 -7.754 0.0002 -0.0004 0.0001
C3 3.053 -0.663 -5.414 -0.0011 0.0013 0.0008
C4 1.628 1.554 -5.221 -0.0003 0.0001 0.0005
C5 0.451 2.138 -2.959 0.0009 -0.0009 -0.0014
C6 0.674 0.522 -0.885 0.0002 -0.0026 0.0042
C7 -0.629 1.250 1.509 -0.0007 0.0002 0.0008
O8 -1.756 3.240 1.675 0.0002 0.0000 -0.0002
C9 -0.466 -0.535 3.743 0.0002 0.0003 0.0007
C10 -2.149 0.299 5.895 -0.0005 0.0002 -0.0003
O11 -1.309 0.783 7.959 0.0001 0.0001 0.0002
C12 -4.970 0.576 5.449 0.0007 -0.0003 -0.0001
Cl13 -6.160 -1.505 3.088 -0.0001 -0.0001 -0.0001
C14 2.098 -1.686 -1.092 0.0073 -0.0454 0.0568
C15 3.292 -2.282 -3.349 0.0015 -0.0040 0.0025
H16 1.459 2.790 -6.835 0.0000 0.0002 -0.0003
H17 -0.657 3.841 -2.758 0.0001 -0.0002 0.0002
H18 1.473 -0.589 4.441 -0.0004 0.0000 0.0000
H19 -0.995 -2.436 3.148 -0.0003 0.0001 0.0001
H20 -5.955 0.198 7.204 -0.0003 0.0000 0.0003
H21 -5.333 2.493 4.814 -0.0001 0.0002 0.0000
H22 2.336 -3.202 0.817 -0.0074 0.0506 -0.0647
H23 4.402 -3.987 -3.522 -0.0002 0.0004 -0.0002

C=C[C@@H](S/C=C/C(C)=O)C(=O)OC

Energy above the relaxed shape: 0.0104 hartree

atom x y z Fx Fy Fz
C1 -3.234 5.747 -2.282 0.1227 -0.0177 0.0493
C2 -2.042 3.531 -1.610 -0.0316 0.0275 -0.0149
C3 0.567 3.311 -0.560 -0.0030 0.0050 -0.0015
S4 0.593 2.332 2.758 -0.0002 -0.0002 0.0000
C5 -0.765 -0.658 2.565 -0.0001 0.0000 0.0007
C6 -1.528 -1.947 4.611 0.0003 0.0005 -0.0010
C7 -2.552 -4.534 4.470 0.0000 -0.0001 0.0004
C8 -2.809 -5.790 1.923 -0.0005 -0.0003 -0.0002
O9 -3.181 -5.616 6.401 0.0000 -0.0001 -0.0001
C10 2.180 1.478 -2.045 -0.0006 -0.0010 -0.0010
O11 1.412 -0.485 -2.918 0.0003 0.0006 0.0004
O12 4.563 2.275 -2.224 -0.0001 0.0003 0.0003
C13 6.230 0.552 -3.491 -0.0002 0.0000 -0.0008
H14 -2.062 7.496 -1.988 -0.0201 -0.0152 -0.0064
H15 -4.977 5.844 -2.970 -0.0695 0.0025 -0.0271
H16 -3.072 1.782 -1.869 0.0017 -0.0024 0.0009
H17 1.499 5.143 -0.515 0.0005 0.0004 0.0001
H18 -0.868 -1.467 0.689 0.0000 -0.0001 -0.0004
H19 -1.415 -1.150 6.491 -0.0001 0.0000 0.0004
H20 -0.997 -5.867 0.950 0.0001 -0.0001 0.0000
H21 -4.112 -4.731 0.728 0.0001 0.0000 0.0001
H22 -3.528 -7.691 2.199 0.0001 0.0003 0.0000
H23 8.066 1.457 -3.476 0.0000 0.0001 0.0002
H24 6.287 -1.238 -2.487 0.0001 0.0000 0.0001
H25 5.587 0.233 -5.415 0.0002 0.0000 0.0005

C/C(=C/c1cccs1)c1ccc(C(F)(F)F)cc1

Energy above the relaxed shape: 0.0167 hartree

atom x y z Fx Fy Fz
C1 3.853 4.758 0.895 -0.0147 0.0163 -0.0141
C2 2.828 2.117 0.666 -0.0025 0.0110 0.0012
C3 4.254 0.107 1.221 0.0087 0.0193 -0.0023
C4 3.592 -2.484 1.144 0.0067 -0.0368 0.0050
C5 5.252 -4.423 1.700 -0.0089 -0.0012 -0.0047
C6 4.185 -6.882 1.534 0.0695 -0.0225 0.0170
C7 1.808 -6.848 0.876 -0.0627 0.0126 -0.0169
S8 0.718 -3.803 0.434 -0.0132 -0.0008 -0.0031
C9 0.138 1.918 -0.109 -0.0213 -0.0013 0.0179
C10 -1.787 1.898 1.754 0.0042 -0.0008 0.0138
C11 -4.334 1.644 1.141 0.0099 0.0048 -0.0356
C12 -4.970 1.506 -1.466 0.0105 -0.0046 0.0236
C13 -7.646 1.163 -2.226 -0.0020 -0.0132 0.0011
F14 -8.179 2.652 -4.183 -0.0094 0.0011 -0.0017
F15 -9.227 1.657 -0.321 -0.0037 0.0050 -0.0043
F16 -8.171 -1.247 -2.946 0.0042 0.0110 0.0002
C17 -3.120 1.578 -3.328 0.0098 0.0021 0.0638
C18 -0.617 1.767 -2.615 0.0263 0.0026 -0.0090
H19 5.843 4.824 1.393 -0.0007 -0.0020 0.0044
H20 2.688 5.904 2.232 0.0109 -0.0093 -0.0072
H21 3.660 5.740 -0.968 0.0009 -0.0064 0.0128
H22 6.205 0.491 1.745 -0.0022 -0.0026 0.0011
H23 7.180 -4.120 2.113 0.0169 0.0054 0.0058
H24 5.267 -8.670 1.852 -0.0107 0.0216 -0.0019
H25 0.473 -8.346 0.586 0.0005 -0.0045 0.0001
H26 -1.282 2.027 3.774 -0.0002 -0.0007 -0.0136
H27 -5.828 1.672 2.507 -0.0003 -0.0019 0.0066
H28 -3.601 1.476 -5.163 -0.0160 -0.0035 -0.0614
H29 0.914 1.796 -4.013 -0.0105 -0.0008 0.0015

CS[C@@H](C=O)/C=C\c1ccco1

Energy above the relaxed shape: 0.2091 hartree

atom x y z Fx Fy Fz
C1 -0.300 -4.002 -4.289 -0.0103 -0.0449 0.0286
S2 -1.625 -3.262 -1.008 -0.0801 -0.0448 -0.0738
C3 1.024 -2.775 0.408 0.0938 0.1443 0.0687
C4 3.013 -4.674 0.767 -0.0496 -0.1185 0.0105
O5 4.656 -5.384 -0.624 0.0145 0.0261 0.0011
C6 2.191 -0.209 -0.736 0.0481 -0.0927 -0.0298
C7 1.856 2.172 -0.698 -0.2022 -0.0872 0.1624
C8 -0.418 3.135 0.775 0.0568 0.0201 -0.0013
C9 -0.962 5.507 1.172 -0.0451 0.1156 0.0327
C10 -3.053 5.773 3.211 0.0083 -0.0676 -0.0653
C11 -3.814 3.255 3.465 0.1145 0.0651 -0.0303
O12 -1.703 1.885 2.469 -0.0676 -0.0892 0.0206
H13 1.366 -5.470 -3.740 -0.0381 0.0390 -0.0259
H14 0.306 -2.218 -5.269 -0.0074 -0.0243 0.0081
H15 -2.021 -5.140 -5.145 0.0419 0.0283 0.0081
H16 0.573 -1.967 2.333 -0.0026 -0.0195 -0.0117
H17 2.031 -6.557 2.122 0.0276 0.0534 -0.0175
H18 3.609 -0.423 -2.140 0.0228 -0.0291 -0.0075
H19 2.674 3.402 -1.529 0.1102 0.1496 -0.1121
H20 -0.247 7.260 0.351 0.0030 -0.0132 -0.0028
H21 -4.284 7.305 3.486 -0.0048 0.0214 0.0069
H22 -5.059 2.295 4.547 -0.0335 -0.0319 0.0304